**Geometry of C[Si](C)(C)[C@@]12CCC[C@@H]3NCCC[C@@]31C[C@H]2N, C14H28N2Si, calculated (isolated molecules, Å, at the energy minimum)**

Rotational constants (GHz): 0.684, 0.372, 0.328

45
C[Si](C)(C)[C@@]12CCC[C@@H]3NCCC[C@@]31C[C@H]2N
H 0.87 1.42 -3.34
C 0.58 -0.63 0.30
H 0.48 2.06 3.44
C 0.42 -0.43 -2.33
C 0.28 0.25 -0.95
Si 0.16 0.07 2.06
C -1.12 0.80 -0.86
H 2.19 1.32 -1.55
C -2.07 -0.44 -0.82
C -0.09 -1.98 0.11
H -1.23 1.38 0.06
H -1.98 0.39 -3.53
H -2.07 -1.73 0.91
H -2.33 0.54 1.78
C -1.25 1.18 -3.29
H 1.53 1.79 0.04
H 1.42 -0.86 -2.46
H -1.74 0.71 3.43
C 0.15 0.60 -3.42
H -2.04 -2.59 -0.60
H 0.27 0.15 -4.40
H 0.33 -2.49 -0.76
C 1.62 0.98 -0.68
H -1.40 1.98 -4.01
H -2.28 -0.70 -1.86
H 0.05 -2.67 0.95
H 1.81 1.93 2.28
H -2.04 -0.89 2.77
H 2.46 -1.03 -0.74
C 2.09 -0.33 0.01
H 2.00 -1.02 3.35
H 0.24 2.55 1.77
H 0.53 -0.83 4.31
H 3.36 -1.07 1.43
H -2.36 2.10 -1.84
C -1.61 -1.74 -0.08
C 0.74 1.82 2.40
N 3.02 -0.17 1.12
H -0.28 -1.26 -2.44
N -1.42 1.73 -1.95
H 0.63 -2.13 3.14
H -3.02 -0.13 -0.40
C 0.91 -1.09 3.32
H 3.83 0.35 0.80
C -1.66 0.10 2.52